**Electron affinities of radicals (computed, gas phase, 298.15 K, ±2 kJ/mol)**

radical,anion,electron affinity (kJ/mol)
[CH2]C(=O)OCNC(=O)NCC(=O)O,[CH2-]C(=O)OCNC(=O)NCC(=O)O,274
CC(=O)OC[N]C(=O)NCC(=O)O,CC(=O)OC[N-]C(=O)NCC(=O)O,359
CC(=O)OCNC(=O)[N]CC(=O)O,CC(=O)OCNC(=O)[N-]CC(=O)O,350
CC(=O)OCNC(=O)N[CH]C(=O)O,CC(=O)OCNC(=O)N[CH-]C(=O)O,192
CC(=O)OCNC(=O)NCC([O])=O,CC(=O)OCNC(=O)NCC(=O)[O-],393
[CH2]C(=O)OCNC(=O)NCC(C)(C)C,[CH2-]C(=O)OCNC(=O)NCC(C)(C)C,217
CC(=O)OC[N]C(=O)NCC(C)(C)C,CC(=O)OC[N-]C(=O)NCC(C)(C)C,277
CC(=O)OCNC(=O)[N]CC(C)(C)C,CC(=O)OCNC(=O)[N-]CC(C)(C)C,271
[CH2]C(=O)OCNC(=O)NCC(C)C,[CH2-]C(=O)OCNC(=O)NCC(C)C,241
CC(=O)OC[N]C(=O)NCC(C)C,CC(=O)OC[N-]C(=O)NCC(C)C,273
CC(=O)OCNC(=O)[N]CC(C)C,CC(=O)OCNC(=O)[N-]CC(C)C,268
[CH2]C(=O)OCNC(=O)NCC(N)=O,[CH2-]C(=O)OCNC(=O)NCC(N)=O,230
CC(=O)OC[N]C(=O)NCC(N)=O,CC(=O)OC[N-]C(=O)NCC(N)=O,317
CC(=O)OCNC(=O)[N]CC(N)=O,CC(=O)OCNC(=O)[N-]CC(N)=O,314
CC(=O)OCNC(=O)N[CH]C(N)=O,CC(=O)OCNC(=O)N[CH-]C(N)=O,177
CC(=O)OCNC(=O)NCC([NH])=O,CC(=O)OCNC(=O)NCC([NH-])=O,333
[CH2]C(=O)OCNC(=O)NCCN,[CH2-]C(=O)OCNC(=O)NCCN,229
CC(=O)OC[N]C(=O)NCCN,CC(=O)OC[N-]C(=O)NCCN,283
CC(=O)OCNC(=O)[N]CCN,CC(=O)OCNC(=O)[N-]CCN,276
[CH2]C(=O)OCNC(=O)NCCc1ccccc1,[CH2-]C(=O)OCNC(=O)NCCc1ccccc1,205
CC(=O)OC[N]C(=O)NCCc1ccccc1,CC(=O)OC[N-]C(=O)NCCc1ccccc1,287
CC(=O)OCNC(=O)[N]CCc1ccccc1,CC(=O)OCNC(=O)[N-]CCc1ccccc1,278
[CH2]C(=O)OCNC(=O)NCF,[CH2-]C(=O)OCNC(=O)NCF,249
CC(=O)OC[N]C(=O)NCF,CC(=O)OC[N-]C(=O)NCF,307
CC(=O)OCNC(=O)[N]CF,CC(=O)OCNC(=O)[N-]CF,302
[CH2]C(=O)OCNC(=O)NC[N+](=O)[O-],[CH2-]C(=O)OCNC(=O)NC[N+](=O)[O-],230
CC(=O)OC[N]C(=O)NC[N+](=O)[O-],CC(=O)OC[N-]C(=O)NC[N+](=O)[O-],337
CC(=O)OCNC(=O)[N]C[N+](=O)[O-],CC(=O)OCNC(=O)[N-]C[N+](=O)[O-],345
CC(C)(C)C[N]C(=O)NCC#N,CC(C)(C)C[N-]C(=O)NCC#N,288
CC(C)(C)CNC(=O)[N]CC#N,CC(C)(C)CNC(=O)[N-]CC#N,297
CC(C)(C)CNC(=O)N[CH]C#N,CC(C)(C)CNC(=O)N[CH-]C#N,186
CC(C)(C)C[N]C(=O)NCC(C)(C)C,CC(C)(C)C[N-]C(=O)NCC(C)(C)C,240
CC(C)(C)C[N]C(=O)NCC(F)(F)F,CC(C)(C)C[N-]C(=O)NCC(F)(F)F,273
CC(C)(C)CNC(=O)[N]CC(F)(F)F,CC(C)(C)CNC(=O)[N-]CC(F)(F)F,283
CC(C)(C)C[N]C(=O)NCC(N)=O,CC(C)(C)C[N-]C(=O)NCC(N)=O,286
CC(C)(C)CNC(=O)[N]CC(N)=O,CC(C)(C)CNC(=O)[N-]CC(N)=O,283
CC(C)(C)CNC(=O)N[CH]C(N)=O,CC(C)(C)CNC(=O)N[CH-]C(N)=O,161
CC(C)(C)CNC(=O)NCC([NH])=O,CC(C)(C)CNC(=O)NCC([NH-])=O,320